Computed deprotonation enthalpies (gas phase, 298.15 K, from a machine-learned potential, ±2 kJ/mol)

**NC(=O)CCC(Br)C(F)(F)F**

{"ion_formed": "[NH-]C(=O)CCC(Br)C(F)(F)F", "atom": "N", "deprotonation_enthalpy_kj_per_mol": 1466}
{"ion_formed": "NC(=O)[CH-]CC(Br)C(F)(F)F", "atom": "C", "deprotonation_enthalpy_kj_per_mol": 1515}

**CC(=O)CC[N+](=O)[O-]**

{"ion_formed": "CC(=O)C[CH-][N+](=O)[O-]", "atom": "C", "deprotonation_enthalpy_kj_per_mol": 1454}
{"ion_formed": "CC(=O)[CH-]C[N+](=O)[O-]", "atom": "C", "deprotonation_enthalpy_kj_per_mol": 1467}
{"ion_formed": "[CH2-]C(=O)CC[N+](=O)[O-]", "atom": "C", "deprotonation_enthalpy_kj_per_mol": 1488}

**CN(C)c1cocc1CO**

{"ion_formed": "CN(C)c1cocc1C[O-]", "atom": "O", "deprotonation_enthalpy_kj_per_mol": 1557}

**NCc1cccc(CCS)c1**

{"ion_formed": "NCc1cccc(CC[S-])c1", "atom": "S", "deprotonation_enthalpy_kj_per_mol": 1458}
{"ion_formed": "[NH-]Cc1cccc(CCS)c1", "atom": "N", "deprotonation_enthalpy_kj_per_mol": 1625}

**C#Cc1cc2cccc(CN)c2[nH]1**

{"ion_formed": "C#Cc1cc2cccc(CN)c2[n-]1", "atom": "N", "deprotonation_enthalpy_kj_per_mol": 1430}
{"ion_formed": "[C-]#Cc1cc2cccc(CN)c2[nH]1", "atom": "C", "deprotonation_enthalpy_kj_per_mol": 1533}

**CC(C)CC(=O)O**

{"ion_formed": "CC(C)CC(=O)[O-]", "atom": "O", "deprotonation_enthalpy_kj_per_mol": 1446}
{"ion_formed": "CC(C)[CH-]C(=O)O", "atom": "C", "deprotonation_enthalpy_kj_per_mol": 1543}